# Computed conformers of CC(=O)/C(=C\c1ccc(C)cc1)C1CC1 (gas phase, atoms numbered as in the SMILES, hydrogens last, from a machine-learned potential, ±0.1 kcal/mol)

{"conformer": "1", "shape": "C1-C2-C4-C5 -67°; C4-C5-C6-C7 -36°; C2-C4-C13-C14 46°", "relative_energy_kcal_per_mol": 0.00}
{"conformer": "2", "shape": "C1-C2-C4-C5 -64°; C4-C5-C6-C7 -37°; C2-C4-C13-C14 -85°", "relative_energy_kcal_per_mol": 0.72}
{"conformer": "3", "shape": "C1-C2-C4-C5 65°; C4-C5-C6-C7 -146°; C2-C4-C13-C14 158°", "relative_energy_kcal_per_mol": 0.73}
{"conformer": "4", "shape": "C1-C2-C4-C5 -135°; C4-C5-C6-C7 -148°; C2-C4-C13-C14 -92°", "relative_energy_kcal_per_mol": 3.02}